**Calculated geometry (gas phase, Å, at the energy minimum)**

**ONc1cccc2cccc(O)c12, C10H9NO2**

Rotational constants (GHz): 1.099, 0.919, 0.528

22
C10H9NO2
O 1.373 0.796 -2.670
N 1.980 0.274 -1.465
C 1.160 0.631 -0.347
C 1.445 1.746 0.399
C 0.624 2.105 1.488
C -0.487 1.360 1.778
C -0.811 0.200 1.027
C -1.960 -0.565 1.334
C -2.243 -1.697 0.615
C -1.385 -2.130 -0.411
C -0.254 -1.414 -0.724
O 0.565 -1.909 -1.690
C 0.044 -0.199 -0.037
H 0.980 0.014 -3.073
H 2.856 0.778 -1.416
H 2.294 2.360 0.131
H 0.864 2.981 2.073
H -1.138 1.641 2.595
H -2.602 -0.243 2.142
H -3.124 -2.280 0.845
H -1.581 -3.043 -0.954
H 1.400 -1.406 -1.641

**ONc1cccc2sncc12, C7H6N2OS**

Rotational constants (GHz): 1.895, 0.768, 0.548

17
C7H6N2OS
O 2.882 -1.014 0.145
N 1.593 -1.246 -0.399
C 0.684 -0.228 -0.049
C 1.071 1.018 0.398
C 0.106 2.006 0.674
C -1.244 1.779 0.515
C -1.631 0.513 0.054
S -3.200 -0.115 -0.271
N -2.664 -1.606 -0.770
C -1.359 -1.662 -0.706
C -0.692 -0.487 -0.236
H 3.441 -0.984 -0.635
H 1.295 -2.136 -0.019
H 2.117 1.224 0.551
H 0.443 2.970 1.028
H -1.973 2.544 0.738
H -0.869 -2.574 -1.020

**ONc1ccccc1/C=C\c1cscn1, C11H10N2OS**

Rotational constants (GHz): 0.842, 0.371, 0.362

25
C11H10N2OS
O 0.992 2.372 1.601
N -0.214 1.755 1.169
C -0.198 0.363 1.392
C 0.581 -0.206 2.395
C 0.522 -1.576 2.629
C -0.316 -2.385 1.874
C -1.093 -1.812 0.873
C -1.040 -0.445 0.611
C -1.851 0.138 -0.483
C -1.385 0.502 -1.688
C -0.012 0.407 -2.181
C 1.061 -0.246 -1.626
S 2.444 -0.046 -2.604
C 1.513 0.894 -3.699
N 0.266 1.052 -3.372
H 0.682 3.031 2.226
H -0.294 1.956 0.180
H 1.237 0.425 2.973
H 1.138 -2.007 3.406
H -0.365 -3.449 2.057
H -1.741 -2.430 0.266
H -2.907 0.286 -0.287
H -2.072 0.935 -2.402
H 1.099 -0.825 -0.720
H 1.955 1.312 -4.590

**ONc1ccccc1/C=N/C1CCCC1, C12H16N2O**

Rotational constants (GHz): 1.190, 0.337, 0.283

31
C12H16N2O
O -2.412 -1.494 1.594
N -1.163 -0.852 1.400
C -0.086 -1.729 1.435
C -0.131 -2.895 2.204
C 0.987 -3.706 2.320
C 2.177 -3.378 1.675
C 2.218 -2.236 0.893
C 1.103 -1.404 0.745
C 1.230 -0.268 -0.164
N 0.281 0.532 -0.458
C 0.560 1.588 -1.416
C 0.239 2.940 -0.779
C -1.295 3.002 -0.774
C -1.752 2.094 -1.942
C -0.463 1.518 -2.550
H -2.763 -1.058 2.374
H -1.183 -0.293 0.551
H -1.052 -3.155 2.701
H 0.927 -4.602 2.922
H 3.049 -4.008 1.772
H 3.126 -1.975 0.365
H 2.221 -0.148 -0.618
H 1.594 1.528 -1.777
H 0.653 3.724 -1.417
H 0.677 3.044 0.212
H -1.655 4.024 -0.882
H -1.679 2.622 0.171
H -2.330 2.641 -2.685
H -2.386 1.291 -1.571
H -0.109 2.148 -3.368
H -0.583 0.506 -2.933

**ONc1ccccc1/C=N\C1CCCC1, C12H16N2O**

Rotational constants (GHz): 1.029, 0.341, 0.294

31
C12H16N2O
O -3.663 -2.636 -0.161
N -3.025 -1.470 0.336
C -2.447 -0.697 -0.697
C -2.795 -0.862 -2.034
C -2.237 -0.028 -2.997
C -1.338 0.968 -2.640
C -0.993 1.126 -1.303
C -1.535 0.302 -0.319
C -1.242 0.506 1.122
N -0.112 0.530 1.714
C 1.113 0.287 0.978
C 2.009 1.529 0.959
C 3.443 0.990 0.774
C 3.357 -0.530 1.040
C 1.991 -0.736 1.692
H -4.570 -2.523 0.130
H -2.316 -1.800 0.979
H -3.484 -1.643 -2.309
H -2.511 -0.163 -4.034
H -0.912 1.618 -3.390
H -0.311 1.911 -1.005
H -2.117 0.645 1.756
H 0.929 -0.054 -0.047
H 1.901 2.029 1.922
H 1.717 2.240 0.186
H 4.126 1.475 1.469
H 3.816 1.190 -0.229
H 3.400 -1.077 0.097
H 4.174 -0.893 1.660
H 1.614 -1.754 1.599
H 2.019 -0.478 2.752

**ONc1ccccc1CC[C@H]1SCC[C@@H]2CCC[C@@H]21, C16H23NOS**

Rotational constants (GHz): 0.677, 0.178, 0.149

42
C16H23NOS
O 1.627 -4.446 -0.230
N 0.906 -3.252 0.046
C 0.067 -3.389 1.174
C -0.417 -4.634 1.567
C -1.314 -4.730 2.625
C -1.733 -3.590 3.296
C -1.238 -2.351 2.902
C -0.338 -2.224 1.849
C 0.173 -0.874 1.432
C -0.473 -0.358 0.141
C 0.267 0.845 -0.441
S 1.777 0.190 -1.216
C 2.493 1.753 -1.758
C 1.555 2.482 -2.708
C 0.197 2.809 -2.096
C 0.229 3.895 -1.007
C -1.034 3.661 -0.149
C -1.706 2.408 -0.743
C -0.571 1.645 -1.440
H 1.382 -4.636 -1.138
H 1.609 -2.535 0.189
H -0.076 -5.517 1.051
H -1.678 -5.703 2.924
H -2.429 -3.661 4.119
H -1.547 -1.456 3.427
H -0.016 -0.158 2.234
H 1.259 -0.900 1.301
H -0.499 -1.153 -0.608
H -1.509 -0.092 0.353
H 0.584 1.501 0.378
H 2.736 2.356 -0.882
H 3.428 1.501 -2.255
H 2.028 3.412 -3.038
H 1.413 1.858 -3.592
H -0.445 3.175 -2.903
H 1.128 3.800 -0.398
H 0.254 4.890 -1.450
H -1.705 4.517 -0.165
H -0.764 3.492 0.893
H -2.439 2.700 -1.497
H -2.234 1.822 0.007
H -0.947 0.949 -2.194